Relaxed molecules, computed positions (Å). Atoms in the order of the SMILES, hydrogens last

28
C10H17Cl
C 2.073 0.515 -2.993
C 2.474 0.310 -1.874
C 2.924 0.035 -0.510
C 2.222 -1.175 0.113
C 0.699 -1.101 0.062
C 0.104 0.173 0.640
Cl 0.651 0.330 2.361
C -1.426 0.300 0.537
C -1.804 0.267 -0.948
C -1.865 1.649 1.107
C -2.151 -0.823 1.275
H 1.740 0.701 -3.984
H 4.001 -0.137 -0.518
H 2.758 0.921 0.106
H 2.536 -2.077 -0.413
H 2.557 -1.267 1.146
H 0.283 -1.964 0.583
H 0.386 -1.161 -0.981
H 0.538 1.041 0.144
H -2.859 0.518 -1.059
H -1.221 0.993 -1.519
H -1.649 -0.716 -1.388
H -1.349 2.469 0.602
H -2.936 1.782 0.957
H -1.656 1.720 2.173
H -3.228 -0.662 1.215
H -1.937 -1.797 0.837
H -1.870 -0.845 2.327

Bonds of each atom but hydrogen, with their lengths:
C1: C2 1.206, H12 1.062
C2: C1 1.206, C3 1.462
C3: C2 1.462, C4 1.531, H13 1.091, H14 1.092
C4: C3 1.531, C5 1.526, H15 1.090, H16 1.090
C5: C4 1.526, C6 1.520, H17 1.091, H18 1.091
C6: C5 1.520, Cl7 1.813, C8 1.539, H19 1.090
Cl7: C6 1.813
C8: C6 1.539, C9 1.533, C10 1.529, C11 1.527
C9: C8 1.533, H20 1.090, H21 1.092, H22 1.088
C10: C8 1.529, H23 1.093, H24 1.090, H25 1.089
C11: C8 1.527, H26 1.091, H27 1.089, H28 1.089

Triple bond: C1#C2

SMILES: C#CCCC[C@H](Cl)C(C)(C)C

15
C4H8FOP
C 0.723 -1.857 0.380
P 0.442 -0.185 1.085
C -1.384 -0.106 0.935
C 0.923 0.774 -0.397
O 0.170 0.604 -1.652
C 0.128 1.826 -1.010
F 0.762 2.834 -1.651
H 0.344 -2.603 1.077
H 1.791 -2.026 0.253
H 0.222 -1.973 -0.581
H -1.715 -0.282 -0.088
H -1.752 0.858 1.283
H -1.807 -0.874 1.582
H 1.990 0.850 -0.577
H -0.834 2.158 -0.642

Bonds of each atom but hydrogen, with their lengths:
C1: P2 1.836, H8 1.089, H9 1.089, H10 1.090
P2: C1 1.836, C3 1.834, C4 1.830
C3: P2 1.834, H11 1.090, H12 1.089, H13 1.090
C4: P2 1.830, O5 1.473, C6 1.454, H14 1.085
O5: C4 1.473, C6 1.381
C6: C4 1.454, O5 1.381, F7 1.352, H15 1.082
F7: C6 1.352

SMILES: CP(C)[C@H]1O[C@@H]1F

22
C6H14NP
C 1.572 -0.744 1.966
C 0.609 -0.016 1.075
C 0.453 -0.342 -0.217
P -0.706 0.436 -1.376
C 0.472 0.846 -2.727
C -1.420 -1.094 -2.107
C -0.175 1.079 1.748
N -1.130 0.484 2.690
H 2.027 -1.592 1.458
H 1.055 -1.095 2.858
H 2.364 -0.069 2.295
H 1.062 -1.155 -0.612
H -0.087 1.138 -3.616
H 1.112 -0.004 -2.974
H 1.098 1.685 -2.427
H -0.644 -1.791 -2.426
H -2.058 -1.586 -1.374
H -2.034 -0.829 -2.968
H 0.516 1.694 2.328
H -0.645 1.718 0.997
H -1.572 1.211 3.238
H -1.868 0.026 2.169

Bonds of each atom but hydrogen, with their lengths:
C1: C2 1.500, H9 1.088, H10 1.089, H11 1.091
C2: C1 1.500, C3 1.342, C7 1.506
C3: C2 1.342, P4 1.814, H12 1.090
P4: C3 1.814, C5 1.839, C6 1.840
C5: P4 1.839, H13 1.090, H14 1.092, H15 1.089
C6: P4 1.840, H16 1.091, H17 1.089, H18 1.090
C7: C2 1.506, N8 1.467, H19 1.092, H20 1.092
N8: C7 1.467, H21 1.012, H22 1.013

Double bond: C2=C3

SMILES: C/C(=C/P(C)C)CN

20
C8H9F2N
N 0.087 -2.962 2.830
C 0.123 -2.572 1.742
C 0.160 -2.046 0.379
C -0.128 -0.573 0.329
C -0.337 0.246 1.362
C -0.603 1.657 0.921
C -0.871 1.501 -0.587
C -0.198 0.174 -0.986
C 1.181 0.416 -1.553
F 1.810 -0.769 -1.802
F 1.090 1.064 -2.743
H 1.135 -2.264 -0.055
H -0.572 -2.590 -0.221
H -0.303 -0.062 2.398
H 0.264 2.292 1.121
H -1.446 2.106 1.443
H -0.514 2.340 -1.180
H -1.942 1.410 -0.757
H -0.759 -0.368 -1.750
H 1.824 1.001 -0.896

Bonds of each atom but hydrogen, with their lengths:
N1: C2 1.156
C2: N1 1.156, C3 1.461
C3: C2 1.461, C4 1.502, H12 1.089, H13 1.092
C4: C3 1.502, C5 1.335, C8 1.514
C5: C4 1.335, C6 1.502, H14 1.081
C6: C5 1.502, C7 1.540, H15 1.093, H16 1.088
C7: C6 1.540, C8 1.540, H17 1.088, H18 1.088
C8: C4 1.514, C7 1.540, C9 1.511, H19 1.092
C9: C8 1.511, F10 1.365, F11 1.358, H20 1.090
F10: C9 1.365
F11: C9 1.358

Double bond: C4=C5
Triple bond: N1#C2

SMILES: N#CCC1=CCC[C@H]1C(F)F

24
C7H14O2Si
C -0.550 -3.008 0.883
C 0.428 -2.103 0.908
C 0.548 -0.974 -0.064
Si 1.982 -1.241 -1.269
O 0.821 0.271 0.590
C -0.249 0.722 1.435
C -1.516 1.030 0.681
C -1.643 1.833 -0.381
C -0.598 2.644 -1.091
O 0.625 2.815 -0.420
H -0.567 -3.841 1.571
H -1.354 -2.940 0.162
H 1.225 -2.181 1.642
H -0.382 -0.895 -0.642
H 1.678 -2.417 -2.108
H 3.226 -1.476 -0.513
H 2.125 -0.042 -2.118
H 0.144 1.608 1.928
H -0.449 -0.039 2.189
H -2.410 0.528 1.033
H -2.629 1.915 -0.825
H -0.449 2.213 -2.090
H -1.001 3.646 -1.249
H 0.990 1.936 -0.251

Bonds of each atom but hydrogen, with their lengths:
C1: C2 1.333, H11 1.081, H12 1.082
C2: C1 1.333, C3 1.495, H13 1.086
C3: C2 1.495, Si4 1.892, O5 1.433, H14 1.098
Si4: C3 1.892, H15 1.476, H16 1.475, H17 1.476
O5: C3 1.433, C6 1.436
C6: O5 1.436, C7 1.506, H18 1.087, H19 1.090
C7: C6 1.506, C8 1.337, H20 1.084
C8: C7 1.337, C9 1.501, H21 1.084
C9: C8 1.501, O10 1.405, H22 1.098, H23 1.092
O10: C9 1.405, H24 0.967

Double bonds: C1=C2, C7=C8

SMILES: C=C[C@H]([SiH3])OC/C=C\CO

16
C5H9NO
C -0.681 1.485 -2.619
C -0.628 0.456 -1.993
C -0.541 -0.775 -1.212
C 0.383 -0.639 -0.010
O 0.461 -1.912 0.595
C -0.114 0.381 1.000
N 0.754 0.315 2.176
H -0.734 2.383 -3.181
H -0.171 -1.585 -1.841
H -1.532 -1.068 -0.861
H 1.376 -0.328 -0.365
H 0.776 -1.741 1.492
H -1.121 0.094 1.306
H -0.165 1.368 0.535
H 1.620 0.811 2.006
H 0.317 0.753 2.975

Bonds of each atom but hydrogen, with their lengths:
C1: C2 1.206, H8 1.061
C2: C1 1.206, C3 1.460
C3: C2 1.460, C4 1.522, H9 1.090, H10 1.091
C4: C3 1.522, O5 1.412, C6 1.519, H11 1.099
O5: C4 1.412, H12 0.966
C6: C4 1.519, N7 1.463, H13 1.091, H14 1.092
N7: C6 1.463, H15 1.012, H16 1.011

Triple bond: C1#C2

SMILES: C#CC[C@H](O)CN

27
C8H16O3
C 1.236 0.765 2.687
C 0.572 -0.518 2.212
C -0.006 -0.461 0.800
O -0.759 -1.633 0.663
C 1.099 -0.361 -0.260
C 0.696 0.247 -1.597
C -0.236 -0.557 -2.464
C -0.460 -0.033 -3.857
O -0.782 -1.577 -2.087
O -0.816 0.692 0.607
C -1.937 0.778 1.468
H 2.123 1.006 2.103
H 0.556 1.612 2.615
H 1.549 0.667 3.726
H -0.243 -0.796 2.882
H 1.278 -1.350 2.236
H -0.885 -1.784 -0.287
H 1.504 -1.364 -0.399
H 1.902 0.256 0.139
H 0.218 1.216 -1.436
H 1.590 0.450 -2.194
H -0.704 1.027 -3.828
H -1.255 -0.591 -4.340
H 0.461 -0.137 -4.432
H -2.565 1.572 1.075
H -1.643 1.035 2.489
H -2.493 -0.158 1.479

Bonds of each atom but hydrogen, with their lengths:
C1: C2 1.521, H12 1.089, H13 1.089, H14 1.090
C2: C1 1.521, C3 1.527, H15 1.091, H16 1.091
C3: C2 1.527, O4 1.400, C5 1.534, O10 1.422
O4: C3 1.400, H17 0.970
C5: C3 1.534, C6 1.523, H18 1.091, H19 1.088
C6: C5 1.523, C7 1.506, H20 1.092, H21 1.094
C7: C6 1.506, C8 1.505, O9 1.217
C8: C7 1.505, H22 1.088, H23 1.085, H24 1.091
O9: C7 1.217
O10: C3 1.422, C11 1.416
C11: O10 1.416, H25 1.086, H26 1.093, H27 1.089

Double bond: C7=O9

SMILES: CC[C@](O)(CCC(C)=O)OC

22
C6H8NO6P
C -2.116 2.129 1.697
O -0.970 1.335 1.344
P -0.673 1.063 -0.168
O -0.471 2.199 -1.060
O -1.860 0.100 -0.562
C -2.060 -0.198 -1.954
C 0.796 0.061 -0.080
C 2.009 0.254 -0.673
C 2.825 -0.850 -0.297
C 2.022 -1.613 0.488
N 2.293 -2.856 1.152
O 1.394 -3.365 1.800
O 3.422 -3.302 1.004
O 0.794 -1.101 0.640
H -3.025 1.559 1.519
H -2.126 3.049 1.118
H -2.016 2.353 2.752
H -2.086 0.720 -2.533
H -1.260 -0.842 -2.314
H -3.007 -0.721 -2.021
H 2.268 1.093 -1.294
H 3.845 -1.063 -0.556

Bonds of each atom but hydrogen, with their lengths:
C1: O2 1.438, H15 1.088, H16 1.087, H17 1.083
O2: C1 1.438, P3 1.565
P3: O2 1.565, O4 1.458, O5 1.578, C7 1.780
O4: P3 1.458
O5: P3 1.578, C6 1.438
C6: O5 1.438, H18 1.086, H19 1.088, H20 1.084
C7: P3 1.780, C8 1.364, O14 1.367
C8: C7 1.364, C9 1.423, H21 1.075
C9: C8 1.423, C10 1.358, H22 1.074
C10: C9 1.358, N11 1.435, O14 1.339
N11: C10 1.435, O12 1.220, O13 1.223
O12: N11 1.220
O13: N11 1.223
O14: C7 1.367, C10 1.339

Double bonds: P3=O4, N11=O12
Aromatic bonds: C7:C8, C7:O14, C8:C9, C9:C10, C10:O14

SMILES: COP(=O)(OC)c1ccc([N+](=O)[O-])o1